Reaction enthalpies from bond strengths (calculated, gas phase, 298.15 K, bond dissociation enthalpies in kJ/mol, machine-learned potential, ±1.9 kJ/mol):

CCCSCC(N)=O + water, O → NC(=O)CSCCO + methane, C; broken C-C in CCCSCC(N)=O 371.1, O-H in water, O 496.4; formed C-O in NC(=O)CSCCO 397.4, C-H in methane, C 438.0; ΔH 867.5 - 835.4 = 32.1 kJ/mol

CC(N)(O)S + chlorine, ClCl → hydrogen chloride, Cl + NC(O)(S)CCl; broken H-C in CC(N)(O)S 423.7, Cl-Cl in chlorine, ClCl 242.0; formed H-Cl in hydrogen chloride, Cl 431.1, C-Cl in NC(O)(S)CCl 351.4; ΔH 665.7 - 782.5 = -116.8 kJ/mol

NC1CCCO1 + chloromethane, CCl → methylamine, CN + ClC1CCCO1; broken N-C in NC1CCCO1 366.1, C-Cl in chloromethane, CCl 349.7; formed N-C in methylamine, CN 352.4, C-Cl in ClC1CCCO1 350.9; ΔH 715.8 - 703.3 = 12.5 kJ/mol

COCSCCCl + hydrogen chloride, Cl → ClCCCl + COCS; broken C-S in COCSCCCl 311.0, Cl-H in hydrogen chloride, Cl 431.1; formed C-Cl in ClCCCl 350.0, S-H in COCS 364.7; ΔH 742.1 - 714.7 = 27.4 kJ/mol

NC(O)Cc1ccco1 + hydrogen, [H][H] → 2-(2-hydroxyethyl)furan, OCCc1ccco1 + ammonia, N; broken C-N in NC(O)Cc1ccco1 374.5, H-H in hydrogen, [H][H] 435.4; formed C-H in 2-(2-hydroxyethyl)furan, OCCc1ccco1 399.7, N-H in ammonia, N 448.6; ΔH 809.9 - 848.3 = -38.4 kJ/mol

ON=CS + ammonia, N → NS + C=NO; broken S-C in ON=CS 352.9, N-H in ammonia, N 448.6; formed S-N in NS 278.6, C-H in C=NO 440.4; ΔH 801.5 - 719.0 = 82.5 kJ/mol